## Reaction enthalpies from bond strengths, computed (gas phase, 298.15 K, bond dissociation enthalpies in kcal/mol, ±0.6 kcal/mol)

CS(=O)(=O)c1cocc1C(N)=O + Cl -> NC(=O)Cl + CS(=O)(=O)c1ccoc1
Broken: C-C in CS(=O)(=O)c1cocc1C(N)=O 112.2, Cl-H in Cl 103.0
Formed: C-Cl in NC(=O)Cl 84.4, C-H in CS(=O)(=O)c1ccoc1 121.7
ΔH = 215.2 - 206.1 = 9.1 kcal/mol